Reaction energies (calculated, isolated molecules, 298.15 K, ±0.7 kcal/mol):

reaction,type,heat of reaction (kcal/mol),Gibbs energy of reaction (kcal/mol)
CC(=O)OCC(=O)NCC(N)=O + ClCl -> NC(=O)CNC(=O)COC(=O)CCl + Cl,chlorination of a saturated carbon,-22.9,-21.5
CC(=O)OCC(=O)NCC1CC1 + [H][H] -> CC(=O)OCC(=O)NCC(C)C,opening of the three-membered ring with hydrogen,-37.9,-29.5
CC(=O)OCC(=O)NCCO + ClCl -> CC(=O)OCC(=O)NCC(O)Cl + Cl,chlorination of a saturated carbon,-35.6,-34.5
CC(=O)OCC(=O)NCF + C -> CC(=O)NCF + COC(C)=O,exchange of groups with methane,2.9,0.0
CC(=O)OCC(=O)NCN + ClCl -> NCNC(=O)COC(=O)CCl + Cl,chlorination of a saturated carbon,-23.5,-22.1
CC(=O)OCC(=O)NCN(C)C + O -> CC(=O)O + CN(C)CNC(=O)CO,hydrolysis of the C(=O)-O bond,1.8,-0.2
CC(=O)OCC(=O)NCS(C)(=O)=O + O -> CC(=O)OCC(=O)O + CS(=O)(=O)CN,hydrolysis of the C(=O)-N bond,7.1,3.9
CC(=O)OCNC(=O)CBr + C -> CC + O=COCNC(=O)CBr,exchange of groups with methane,10.5,10.2